Bonds broken and formed, computed (gas phase, 298.15 K, bond dissociation enthalpies in kJ/mol, ±2 kJ/mol)

NC(Br)C(=O)NCCO + N (ammonia) -> NC(N)C(=O)NCCO + Br (hydrogen bromide): ΔH 13.0 kJ/mol
  broken: C-Br in NC(Br)C(=O)NCCO 250.9, N-H in N (ammonia) 448.6
  formed: C-N in NC(N)C(=O)NCCO 321.8, Br-H in Br (hydrogen bromide) 364.7

NC(Br)C(=O)NCF + F (hydrogen fluoride) -> FF (fluorine) + CNC(=O)C(N)Br: ΔH 466.4 kJ/mol
  broken: F-C in NC(Br)C(=O)NCF 450.7, F-H in F (hydrogen fluoride) 570.3
  formed: F-F in FF (fluorine) 160.4, C-H in CNC(=O)C(N)Br 394.2

NC(Br)C(=O)NCO + ClCl (chlorine) -> NC(Cl)(Br)C(=O)NCO + Cl (hydrogen chloride): ΔH -104.7 kJ/mol
  broken: C-H in NC(Br)C(=O)NCO 356.2, Cl-Cl in ClCl (chlorine) 242.0
  formed: C-Cl in NC(Cl)(Br)C(=O)NCO 271.8, H-Cl in Cl (hydrogen chloride) 431.1